A relaxed molecule: calculated positions (nm); atoms in no particular order

atom x y z
H1 0.0439 -0.1696 -0.2879
H2 0.0146 0.0558 0.3072
H3 0.1069 0.0412 0.0816
N4 -0.0101 -0.0148 -0.0802
H5 -0.1947 -0.0352 0.1013
H6 0.1531 0.1170 -0.3439
H7 0.1925 0.0322 -0.1137
H8 -0.0181 0.0737 -0.3308
C9 -0.0823 0.0243 0.2700
C10 0.1037 -0.0003 -0.1698
H11 0.0488 0.2007 -0.2281
H12 -0.2141 0.1130 0.4136
C13 0.0091 0.0098 0.0432
H14 -0.2827 -0.0253 0.3253
C15 0.1320 -0.1352 -0.2341
C16 0.0699 0.1045 -0.2746
F17 -0.1542 -0.0679 0.4745
H18 0.1576 -0.2097 -0.1589
C19 -0.1922 0.0155 0.3699
C20 -0.0989 -0.0027 0.1401
H21 0.2149 -0.1269 -0.3044

Bonds of each atom but hydrogen, with their lengths:
N4: C10 0.1456, C13 0.1273
C9: H2 0.1085, C19 0.1488, C20 0.1337
C10: N4 0.1456, H7 0.1099, C15 0.1521, C16 0.1520
C13: H3 0.1097, N4 0.1273, C20 0.1456
C15: H1 0.1088, C10 0.1521, H18 0.1089, H21 0.1090
C16: H6 0.1090, H8 0.1089, C10 0.1520, H11 0.1089
F17: C19 0.1391
C19: C9 0.1488, H12 0.1091, H14 0.1088, F17 0.1391
C20: H5 0.1083, C9 0.1337, C13 0.1456

Double bonds: N4=C13, C9=C20

SMILES: CC(C)/N=C/C=C/CF

Atoms in the order of the SMILES: C15, C10, C16, N4, C13, C20, C9, C19, F17